Relaxed molecules: calculated positions (Å); atoms in the order of the SMILES, hydrogens last

# CCOC(=S)CC(N)=O

Bonds of each atom but hydrogen, with their lengths:
C1: C2 1.505, H10 1.088, H11 1.088, H12 1.087
C2: C1 1.505, O3 1.442, H13 1.089, H14 1.089
O3: C2 1.442, C4 1.322
C4: O3 1.322, S5 1.637, C6 1.505
S5: C4 1.637
C6: C4 1.505, C7 1.530, H15 1.087, H16 1.086
C7: C6 1.530, N8 1.353, O9 1.214
N8: C7 1.353, H17 1.007, H18 1.004
O9: C7 1.214

Double bonds: C4=S5, C7=O9

atom x y z
C1 1.762 -1.417 -2.115
C2 0.362 -1.146 -1.633
O3 0.441 -0.020 -0.736
C4 -0.675 0.432 -0.189
S5 -2.175 -0.165 -0.459
C6 -0.372 1.575 0.742
C7 -0.314 1.155 2.212
N8 -1.464 0.639 2.705
O9 0.684 1.334 2.880
H10 2.159 -0.557 -2.650
H11 1.754 -2.270 -2.791
H12 2.422 -1.643 -1.281
H13 -0.319 -0.891 -2.443
H14 -0.065 -1.986 -1.087
H15 -1.149 2.327 0.631
H16 0.599 1.997 0.501
H17 -2.202 0.365 2.077
H18 -1.448 0.274 3.640

# CS(=O)(=O)C(=O)C(=O)[C@H]1CO1

Bonds of each atom but hydrogen, with their lengths:
C1: S2 1.761, H12 1.088, H13 1.085, H14 1.086
S2: C1 1.761, O3 1.432, O4 1.430, C5 1.841
O3: S2 1.432
O4: S2 1.430
C5: S2 1.841, O6 1.199, C7 1.536
O6: C5 1.199
C7: C5 1.536, O8 1.202, C9 1.487
O8: C7 1.202
C9: C7 1.487, C10 1.471, O11 1.428, H15 1.081
C10: C9 1.471, O11 1.423, H16 1.081, H17 1.080
O11: C9 1.428, C10 1.423

Double bonds: S2=O3, S2=O4, C5=O6, C7=O8

atom x y z
C1 -0.679 -1.532 -2.050
S2 0.497 -0.246 -1.798
O3 1.685 -0.787 -1.210
O4 0.556 0.578 -2.965
C5 -0.308 0.714 -0.449
O6 -1.500 0.819 -0.377
C7 0.686 1.354 0.532
O8 1.319 2.322 0.203
C9 0.775 0.680 1.854
C10 -0.470 0.351 2.566
O11 0.247 -0.647 1.849
H12 -0.265 -2.147 -2.847
H13 -1.624 -1.092 -2.351
H14 -0.771 -2.103 -1.131
H15 1.694 0.837 2.401
H16 -1.419 0.635 2.132
H17 -0.426 0.264 3.642

# C#CCO/C=C\c1ccccc1

Bonds of each atom but hydrogen, with their lengths:
C1: C2 1.205, H13 1.061
C2: C1 1.205, C3 1.463
C3: C2 1.463, O4 1.421, H14 1.091, H15 1.087
O4: C3 1.421, C5 1.361
C5: O4 1.361, C6 1.339, H16 1.084
C6: C5 1.339, C7 1.461, H17 1.081
C7: C6 1.461, C8 1.401, C12 1.402
C8: C7 1.401, C9 1.388, H18 1.082
C9: C8 1.388, C10 1.391, H19 1.081
C10: C9 1.391, C11 1.391, H20 1.080
C11: C10 1.391, C12 1.390, H21 1.081
C12: C7 1.402, C11 1.390, H22 1.079

Double bond: C5=C6
Triple bond: C1#C2
Aromatic bonds: C7:C8, C7:C12, C8:C9, C9:C10, C10:C11, C11:C12

C5=C6 Z: O4 and C7 on the same side

atom x y z
C1 -1.400 4.369 1.262
C2 -0.656 3.836 0.478
C3 0.234 3.179 -0.480
O4 0.246 1.765 -0.336
C5 -0.931 1.164 -0.661
C6 -1.130 -0.159 -0.614
C7 -0.209 -1.225 -0.226
C8 -0.667 -2.547 -0.302
C9 0.149 -3.614 0.047
C10 1.448 -3.382 0.486
C11 1.917 -2.075 0.569
C12 1.103 -1.005 0.217
H13 -2.050 4.835 1.959
H14 -0.053 3.448 -1.498
H15 1.260 3.498 -0.317
H16 -1.729 1.832 -0.965
H17 -2.121 -0.473 -0.912
H18 -1.677 -2.733 -0.642
H19 -0.229 -4.625 -0.020
H20 2.087 -4.209 0.759
H21 2.925 -1.884 0.910
H22 1.480 0.003 0.288

# O=C(/C=C\[C@H](O)c1ccc([N+](=O)[O-])cc1)C1CC1

Bonds of each atom but hydrogen, with their lengths:
O1: C2 1.226
C2: O1 1.226, C3 1.479, C16 1.478
C3: C2 1.479, C4 1.342, H19 1.083
C4: C3 1.342, C5 1.516, H20 1.084
C5: C4 1.516, O6 1.412, C7 1.507, H21 1.096
O6: C5 1.412, H22 0.967
C7: C5 1.507, C8 1.391, C15 1.396
C8: C7 1.391, C9 1.390, H23 1.079
C9: C8 1.390, C10 1.384, H24 1.078
C10: C9 1.384, N11 1.466, C14 1.388
N11: C10 1.466, O12 1.223, O13 1.222
O12: N11 1.223
O13: N11 1.222
C14: C10 1.388, C15 1.386, H25 1.079
C15: C7 1.396, C14 1.386, H26 1.083
C16: C2 1.478, C17 1.517, C18 1.517, H27 1.079
C17: C16 1.517, C18 1.482, H28 1.079, H29 1.079
C18: C16 1.517, C17 1.482, H30 1.078, H31 1.079

Double bonds: O1=C2, C3=C4, N11=O12
Aromatic bonds: C7:C8, C7:C15, C8:C9, C9:C10, C10:C14, C14:C15

C5 [C@H]: H21, O6, C7 anticlockwise seen from C4
C3=C4 Z: C2 and C5 on the same side

atom x y z
O1 -2.623 0.294 -0.928
C2 -2.304 1.429 -0.592
C3 -1.263 1.686 0.426
C4 -0.316 0.803 0.778
C5 -0.162 -0.588 0.195
O6 -1.175 -1.451 0.667
C7 1.186 -1.166 0.542
C8 1.305 -2.315 1.317
C9 2.561 -2.823 1.629
C10 3.683 -2.165 1.155
N11 5.010 -2.700 1.476
O12 5.983 -2.101 1.040
O13 5.065 -3.712 2.158
C14 3.596 -1.017 0.380
C15 2.336 -0.524 0.078
C16 -2.953 2.612 -1.195
C17 -4.409 2.464 -1.594
C18 -3.368 2.492 -2.649
H19 -1.272 2.664 0.891
H20 0.398 1.096 1.539
H21 -0.227 -0.509 -0.896
H22 -1.980 -1.128 0.239
H23 0.412 -2.809 1.666
H24 2.679 -3.713 2.226
H25 4.496 -0.539 0.026
H26 2.245 0.367 -0.530
H27 -2.623 3.578 -0.846
H28 -4.853 1.508 -1.364
H29 -5.035 3.332 -1.459
H30 -3.265 3.379 -3.253
H31 -3.120 1.554 -3.122

# Cc1ccc([SiH2]OCP(C)C)cc1

Bonds of each atom but hydrogen, with their lengths:
C1: C2 1.502, H14 1.089, H15 1.088, H16 1.091
C2: C1 1.502, C3 1.396, C13 1.393
C3: C2 1.396, C4 1.388, H17 1.083
C4: C3 1.388, C5 1.401, H18 1.084
C5: C4 1.401, Si6 1.856, C12 1.398
Si6: C5 1.856, O7 1.641, H19 1.473, H20 1.482
O7: Si6 1.641, C8 1.424
C8: O7 1.424, P9 1.845, H21 1.095, H22 1.097
P9: C8 1.845, C10 1.834, C11 1.835
C10: P9 1.834, H23 1.089, H24 1.090, H25 1.089
C11: P9 1.835, H26 1.089, H27 1.089, H28 1.090
C12: C5 1.398, C13 1.390, H29 1.084
C13: C2 1.393, C12 1.390, H30 1.083

Aromatic bonds: C2:C3, C2:C13, C3:C4, C4:C5, C5:C12, C12:C13

atom x y z
C1 -0.687 -4.685 -0.387
C2 -0.627 -3.289 0.165
C3 -1.228 -2.227 -0.513
C4 -1.203 -0.942 0.011
C5 -0.570 -0.670 1.231
Si6 -0.505 1.055 1.914
O7 0.153 2.091 0.824
C8 1.430 1.845 0.245
P9 1.654 2.673 -1.388
C10 1.111 4.365 -0.934
C11 0.132 2.074 -2.220
C12 0.036 -1.738 1.900
C13 0.006 -3.026 1.378
H14 -0.708 -4.676 -1.476
H15 0.170 -5.273 -0.064
H16 -1.588 -5.195 -0.043
H17 -1.719 -2.413 -1.460
H18 -1.678 -0.140 -0.542
H19 -1.845 1.604 2.181
H20 0.292 1.003 3.162
H21 2.217 2.202 0.917
H22 1.589 0.771 0.089
H23 0.164 4.348 -0.397
H24 1.870 4.837 -0.310
H25 1.005 4.959 -1.840
H26 -0.751 2.253 -1.608
H27 0.022 2.587 -3.174
H28 0.224 1.006 -2.418
H29 0.545 -1.561 2.841
H30 0.485 -3.835 1.915

# C=C/C=C\c1ccc(F)cc1

Bonds of each atom but hydrogen, with their lengths:
C1: C2 1.339, H12 1.080, H13 1.083
C2: C1 1.339, C3 1.453, H14 1.082
C3: C2 1.453, C4 1.345, H15 1.084
C4: C3 1.345, C5 1.470, H16 1.084
C5: C4 1.470, C6 1.398, C11 1.399
C6: C5 1.398, C7 1.389, H17 1.082
C7: C6 1.389, C8 1.383, H18 1.080
C8: C7 1.383, F9 1.343, C10 1.382
F9: C8 1.343
C10: C8 1.382, C11 1.390, H19 1.080
C11: C5 1.399, C10 1.390, H20 1.081

Double bonds: C1=C2, C3=C4
Aromatic bonds: C5:C6, C5:C11, C6:C7, C7:C8, C8:C10, C10:C11

C3=C4 Z: C2 and C5 on the same side

atom x y z
C1 -0.201 3.373 -1.570
C2 -0.245 2.192 -0.940
C3 -0.384 2.075 0.502
C4 -0.339 0.942 1.226
C5 -0.051 -0.415 0.739
C6 -0.759 -1.497 1.271
C7 -0.521 -2.797 0.844
C8 0.453 -3.007 -0.115
F9 0.693 -4.261 -0.532
C10 1.197 -1.971 -0.647
C11 0.941 -0.676 -0.212
H12 -0.121 3.436 -2.645
H13 -0.242 4.303 -1.017
H14 -0.204 1.280 -1.521
H15 -0.582 3.001 1.030
H16 -0.554 1.018 2.286
H17 -1.515 -1.316 2.023
H18 -1.070 -3.636 1.244
H19 1.967 -2.182 -1.375
H20 1.541 0.138 -0.594